**Geometry and vibrations, computed (isolated molecules, Å, at the energy minimum)**

**C[C@@H]1N(C)CC[C@]1(OC(F)(F)F)[C@@H](Cl)CO, C9H15ClF3NO2**

31
C[C@@H]1N(C)CC[C@]1(OC(F)(F)F)[C@@H](Cl)CO
C -1.3868 0.5970 -1.0469
H 2.7730 1.1114 -0.6923
H 0.8055 -1.4546 2.0769
C -0.5735 0.5079 0.2662
F -2.9428 1.4759 1.2251
H 1.5021 0.8666 -1.8911
O -0.7292 1.7399 1.0100
F -1.7217 1.5292 2.9883
C 1.7011 1.1812 -0.8707
H -2.4300 0.4492 -0.7823
O -0.9597 -1.7237 -1.7817
C -1.8218 1.9974 1.7338
C -0.9857 -0.7650 1.0496
H 1.3263 0.6506 1.1492
H -0.1220 -1.7932 -1.2917
C 2.4879 -1.5483 0.1069
F -1.9718 3.3084 1.8193
H 0.1012 -2.6749 0.9974
Cl -1.3229 2.2324 -1.7739
C -1.0216 -0.3769 -2.1788
H 2.5087 -2.6364 0.1003
H -1.7704 -1.2916 0.5147
C 0.2894 -1.6092 1.1192
H -0.0884 -0.0571 -2.6421
H 1.4127 2.2250 -0.7710
H -1.8035 -0.2896 -2.9302
H -1.3501 -0.5183 2.0411
N 1.1102 -1.0987 0.0185
C 0.9560 0.3518 0.1538
H 2.9700 -1.1954 1.0294
H 3.0575 -1.1909 -0.7471

Vibrational wavenumbers, cm⁻¹: 49, 62, 69, 105, 142, 152, 170, 203, 209, 228, 234, 241, 252, 290, 324, 329, 350, 368, 410, 438, 467, 478, 538, 558, 625, 642, 678, 710, 718, 791, 801, 828, 865, 889, 944, 983, 1031, 1040, 1064, 1067, 1085, 1094, 1112, 1130, 1157, 1174, 1183, 1196, 1220, 1244, 1254, 1267, 1274, 1295, 1306, 1312, 1349, 1362, 1383, 1393, 1406, 1413, 1434, 1457, 1487, 1489, 1494, 1502, 1506, 1512, 1522, 1531, 2924, 2966, 2969, 3058, 3067, 3094, 3094, 3108, 3112, 3129, 3134, 3140, 3158, 3167, 3566
Zero-point energy: 655 kJ/mol
Entropy at 298.15 K (vibrations below 60 cm^-1 counted as 60): 525.1 J/(mol K)
Rotational constants (GHz): 0.643, 0.401, 0.332

**C[C@@H]1N(C)CC[C@]1(OC(F)(F)F)[C@H](Cl)CO, C9H15ClF3NO2**

31
C[C@@H]1N(C)CC[C@]1(OC(F)(F)F)[C@H](Cl)CO
H 1.2542 -3.0256 -0.3186
C 2.1404 -0.4052 -0.3373
H -0.4131 -3.5291 -0.0419
H 0.5543 -2.9097 1.3126
O 0.5586 1.9094 0.9228
H -2.2165 -1.6433 0.1333
C -1.3760 -1.1468 0.6152
C -1.4822 0.3852 0.5816
C 0.7859 -0.4050 0.3407
H 2.7339 -1.2540 -0.0018
F 1.0452 3.0831 2.6521
H -0.6913 1.1985 -3.2901
H -1.7682 0.7658 1.5538
F -1.0356 2.8375 2.1786
H -0.0531 -1.1512 -1.9067
H 0.9412 1.7219 -1.5344
C -0.6835 0.5806 -2.3953
C -0.0789 0.8573 0.1512
N -0.1259 -1.4677 -0.0824
H 2.0495 -0.4454 -1.4201
H 2.6783 0.5000 -0.0569
H -1.7263 0.3578 -2.1470
C 0.1585 2.2395 2.1503
O 0.0410 -0.5823 -2.6946
F 0.0768 1.1870 2.9840
H -2.2286 0.7356 -0.1259
H 0.9432 -0.4787 1.4283
H -1.3215 -1.4964 1.6547
C 0.3474 -2.8031 0.2390
Cl -1.0326 2.9508 -1.2691
C -0.0751 1.4334 -1.2759

Vibrational wavenumbers, cm⁻¹: 48, 58, 78, 110, 131, 157, 178, 187, 217, 223, 237, 244, 258, 284, 311, 344, 362, 380, 427, 442, 475, 516, 536, 556, 603, 627, 683, 698, 737, 807, 827, 836, 855, 882, 948, 976, 1017, 1031, 1059, 1081, 1090, 1102, 1120, 1128, 1164, 1176, 1182, 1195, 1220, 1231, 1247, 1256, 1277, 1288, 1302, 1320, 1350, 1361, 1370, 1396, 1402, 1404, 1429, 1457, 1498, 1502, 1507, 1511, 1515, 1518, 1527, 1532, 2953, 2971, 2976, 3017, 3050, 3093, 3094, 3110, 3113, 3120, 3122, 3136, 3146, 3183, 3485
Zero-point energy: 655 kJ/mol
Entropy at 298.15 K (vibrations below 60 cm^-1 counted as 60): 523.3 J/(mol K)
Rotational constants (GHz): 0.619, 0.426, 0.320

**C#CCCC(=N)OCOc1ccccc1, C12H13NO2**

28
C#CCCC(=N)OCOc1ccccc1
O 1.2183 0.8317 -1.2983
C 0.2048 2.9022 -0.8730
H -2.6641 -3.6684 0.6265
H 2.2920 3.0836 0.6045
H -1.3448 1.0007 2.9180
H 0.9943 -2.1221 2.2667
H -1.9464 2.9400 -0.8055
C 0.2871 -2.2184 1.4556
H 0.2403 3.1944 -1.9237
H 3.0969 0.1473 -0.7963
C 0.5560 -1.5610 0.2570
H 0.3134 3.7983 -0.2650
H -0.1526 -1.1277 -1.7334
N 2.3585 2.1752 0.1602
C -1.7627 -3.0824 0.5236
C -1.2549 1.7640 0.7860
C -1.4865 -2.4241 -0.6655
C -1.1463 2.2310 -0.5937
O 1.7212 -0.8414 0.2389
C -0.8669 -2.9742 1.5853
H 2.0370 -0.9229 -1.7917
H -1.2744 1.3820 -1.2646
C -0.3318 -1.6561 -0.8100
C -1.2984 1.3657 1.9223
C 1.3613 1.9865 -0.5926
H -1.0677 -3.4818 2.5183
C 2.0928 -0.2286 -0.9548
H -2.1763 -2.4936 -1.4950

Vibrational wavenumbers, cm⁻¹: 14, 27, 44, 65, 86, 112, 162, 194, 244, 262, 328, 336, 380, 420, 448, 505, 519, 535, 565, 620, 644, 657, 666, 687, 703, 765, 797, 832, 836, 842, 863, 904, 932, 978, 996, 1008, 1016, 1045, 1049, 1066, 1081, 1103, 1110, 1170, 1187, 1196, 1202, 1249, 1266, 1320, 1342, 1354, 1360, 1362, 1398, 1456, 1477, 1483, 1492, 1513, 1535, 1639, 1653, 1728, 2180, 3055, 3062, 3080, 3102, 3120, 3174, 3182, 3189, 3205, 3211, 3220, 3463, 3536
Zero-point energy: 596 kJ/mol
Entropy at 298.15 K (vibrations below 60 cm^-1 counted as 60): 497.7 J/(mol K)
Rotational constants (GHz): 0.961, 0.456, 0.391

**C[S@@](=O)CC(=O)/C=C/C1CCC1, C9H14O2S**

26
C[S@@](=O)CC(=O)/C=C/C1CCC1
C 1.7495 1.3163 -1.3630
C -1.5510 -1.3004 1.8823
H 2.0890 0.7250 -2.2099
H 0.0043 0.5198 0.7950
H -1.4379 -0.2999 2.2964
H 2.6852 3.3433 -0.9826
H -0.0983 -3.1540 0.1155
H -1.8321 -0.3651 -1.5042
H 0.7153 -4.1654 1.3406
C -0.4241 0.5281 -0.2017
C -0.1305 -3.5125 1.1420
C -1.9717 -1.3067 0.4281
H -2.2972 -1.8532 2.4514
S 0.0430 -2.1166 2.2560
C 0.2147 1.4534 -1.1637
O -2.7567 -2.1605 0.0485
C 1.8344 2.8542 -1.4496
H 0.6130 2.9657 0.3607
C -1.4145 -0.3228 -0.5055
C 0.4763 2.9165 -0.7196
H -1.0697 -4.0250 1.3403
H -0.2471 3.6691 -1.0244
O 1.1441 -1.2777 1.7247
H 2.2140 0.9388 -0.4524
H -0.2973 1.4309 -2.1265
H 1.7454 3.1990 -2.4785

Vibrational wavenumbers, cm⁻¹: 30, 41, 52, 87, 127, 153, 166, 186, 226, 257, 302, 334, 356, 372, 428, 485, 537, 625, 646, 690, 744, 788, 799, 840, 888, 890, 914, 941, 953, 954, 990, 994, 1005, 1041, 1088, 1106, 1149, 1191, 1208, 1229, 1234, 1259, 1261, 1267, 1284, 1291, 1313, 1338, 1347, 1387, 1445, 1448, 1475, 1483, 1492, 1518, 1683, 1708, 3049, 3059, 3063, 3068, 3071, 3072, 3119, 3125, 3138, 3140, 3157, 3162, 3163, 3174
Zero-point energy: 566 kJ/mol
Entropy at 298.15 K (vibrations below 60 cm^-1 counted as 60): 481.3 J/(mol K)
Rotational constants (GHz): 1.371, 0.438, 0.374

**C=C(/C=C/c1cccs1)SC, C9H10S2**

21
C=C(/C=C/c1cccs1)SC
C 0.6632 -0.2946 0.9171
H -3.9488 -2.9586 -0.7680
S 2.2222 2.0230 0.6947
C -0.3253 0.2381 0.1780
C -2.5778 0.0994 -0.9379
H 0.5900 -1.3265 1.2483
H -0.2513 1.2777 -0.1217
C 1.8621 0.4151 1.3500
H -4.5293 -0.5844 -1.7289
H 1.7213 1.0966 -1.4870
C -3.3419 -2.0710 -0.7131
H 3.5671 0.4211 2.6013
S -1.8196 -2.1218 0.0711
H 2.4420 -1.0490 2.7515
H -2.5948 1.1369 -1.2363
C -3.6192 -0.8271 -1.2033
C 2.6773 -0.1011 2.2847
H 2.7662 2.5286 -1.5432
C 2.5713 1.5922 -1.0258
C -1.5251 -0.4507 -0.2467
H 3.4503 0.9562 -1.0849

Vibrational wavenumbers, cm⁻¹: 35, 64, 89, 93, 143, 152, 176, 220, 311, 320, 428, 457, 482, 557, 597, 626, 678, 703, 708, 716, 731, 770, 832, 873, 874, 915, 919, 977, 984, 985, 998, 1063, 1099, 1211, 1242, 1265, 1294, 1324, 1355, 1385, 1426, 1473, 1473, 1495, 1558, 1624, 1671, 3052, 3136, 3145, 3146, 3150, 3158, 3211, 3227, 3249, 3254
Zero-point energy: 425 kJ/mol
Entropy at 298.15 K (vibrations below 60 cm^-1 counted as 60): 454.1 J/(mol K)
Rotational constants (GHz): 1.978, 0.384, 0.339

**C=C(/C=C\c1cccs1)SC, C9H10S2**

21
C=C(/C=C\c1cccs1)SC
C -0.1327 2.3318 -2.9561
H 2.2549 -0.7406 1.6971
H 0.1187 2.3493 -4.0134
H 2.6143 1.2163 0.4701
H -0.5987 2.0734 1.0729
C 1.6352 0.7566 0.4066
C -1.8304 -2.5344 0.8557
C 0.2777 -1.2620 1.1292
H 1.1031 -2.7845 2.4102
C 1.4310 -0.3793 1.0917
H -2.8198 -2.8500 0.5695
C 0.6582 1.4331 -0.4712
H -1.1352 2.5658 -0.6279
C -0.4203 2.0654 0.0071
S 1.1240 1.3290 -2.1590
H -0.1210 3.3467 -2.5645
H -1.1426 -4.1329 2.1350
C 0.2609 -2.4515 1.8218
C -0.9437 -3.1809 1.6686
S -1.2143 -1.0426 0.2856
H -1.1192 1.8912 -2.8290

Vibrational wavenumbers, cm⁻¹: 19, 39, 72, 123, 140, 204, 242, 244, 300, 391, 427, 452, 531, 552, 584, 647, 670, 681, 712, 748, 757, 770, 813, 846, 872, 874, 915, 941, 974, 982, 991, 1070, 1098, 1164, 1195, 1240, 1299, 1350, 1370, 1420, 1446, 1474, 1476, 1494, 1553, 1641, 1682, 3044, 3133, 3148, 3150, 3159, 3169, 3207, 3226, 3250, 3252
Zero-point energy: 426 kJ/mol
Entropy at 298.15 K (vibrations below 60 cm^-1 counted as 60): 445.8 J/(mol K)
Rotational constants (GHz): 1.818, 0.486, 0.434